**Electron affinities of radicals, calculated (isolated molecules, 298.15 K, from a machine-learned potential, ±0.5 kcal/mol)**

radical: anion; electron affinity (kcal/mol)
- C#Cc1ccc(C[NH])s1: C#Cc1ccc(C[NH-])s1; 30.1
- C#Cc1ccc([NH])s1: C#Cc1ccc([NH-])s1; 42.8
- C#Cc1ccc(NC([CH2])=O)s1: C#Cc1ccc(NC([CH2-])=O)s1; 52.0
- [C]#Cc1ccc(N(C)C)s1: [C-]#Cc1ccc(N(C)C)s1; 60.9
- C#Cc1ccc([N]C(C)=O)s1: C#Cc1ccc([N-]C(C)=O)s1; 62.7
- [C]#Cc1ccc(N)s1: [C-]#Cc1ccc(N)s1; 62.8
- [C]#Cc1ccc(NC(C)=O)s1: [C-]#Cc1ccc(NC(C)=O)s1; 68.7
- [C]#Cc1ccc(CC)s1: [C-]#Cc1ccc(CC)s1; 69.6
- [C]#Cc1ccc(CN)s1: [C-]#Cc1ccc(CN)s1; 72.4
- [C]#Cc1ccc(C=C)s1: [C-]#Cc1ccc(C=C)s1; 73.0